Bonds broken and formed (computed, isolated molecules, 298.15 K, bond dissociation enthalpies in kcal/mol, from a machine-learned potential, ±0.5 kcal/mol):

NCNC(=O)OCBr + hydrogen ([H][H]) -> COC(=O)NCN + hydrogen bromide (Br)
Broken: C-Br in NCNC(=O)OCBr 68.7, H-H in hydrogen ([H][H]) 104.1
Formed: C-H in COC(=O)NCN 99.1, Br-H in hydrogen bromide (Br) 87.2
ΔH = 172.8 - 186.3 = -13.5 kcal/mol

CS(=O)(=O)CC(O)C#N + hydrogen peroxide (OO) -> CS(=O)(=O)CO + N#CC(O)O
Broken: C-C in CS(=O)(=O)CC(O)C#N 81.2, O-O in hydrogen peroxide (OO) 50.1
Formed: C-O in CS(=O)(=O)CO 97.1, C-O in N#CC(O)O 86.6
ΔH = 131.3 - 183.7 = -52.4 kcal/mol

NC(=O)c1cccc(CCl)c1 + hydrogen bromide (Br) -> NC(=O)c1cc(Br)cc(CCl)c1 + hydrogen ([H][H])
Broken: C-H in NC(=O)c1cccc(CCl)c1 113.1, Br-H in hydrogen bromide (Br) 87.2
Formed: C-Br in NC(=O)c1cc(Br)cc(CCl)c1 81.8, H-H in hydrogen ([H][H]) 104.1
ΔH = 200.3 - 185.9 = 14.4 kcal/mol